Effects of one substituent (computed, gas phase, 298.15 K, ±0.02 eV)

Bond dissociation enthalpy:

| substituent | molecule | product | bond dissociation enthalpy (eV) |
| --- | --- | --- | --- |
| chloromethyl | CN(C)CC(O)CCl | CN(C)[CH]C(O)CCl + [H] | 4.039 |
| 4-methylphenyl | Cc1ccc(C(O)CN(C)C)cc1 | Cc1ccc(C(O)[CH]N(C)C)cc1 + [H] | 4.096 |
| propargyl | C#CCC(O)CN(C)C | C#CCC(O)[CH]N(C)C + [H] | 4.097 |
| aminomethyl | CN(C)CC(O)CN | CN(C)[CH]C(O)CN + [H] | 4.058 |
| cyano | CN(C)CC(O)C#N | CN(C)[CH]C(O)C#N + [H] | 4.084 |

| substituent | molecule | product | bond dissociation enthalpy (eV) |
| --- | --- | --- | --- |
| amino | CP(C)NC(=O)NN | CP(C)[N]C(=O)NN + [H] | 3.935 |
| vinyl | C=CNC(=O)NP(C)C | C=CNC(=O)[N]P(C)C + [H] | 3.928 |
| H | CP(C)NC(N)=O | CP(C)[N]C(N)=O + [H] | 3.975 |
| fluoro | CP(C)NC(=O)NF | CP(C)[N]C(=O)NF + [H] | 4.074 |
| nitro | CP(C)NC(=O)N[N+](=O)[O-] | CP(C)[N]C(=O)N[N+](=O)[O-] + [H] | 4.129 |

Hydrolysis of the C(=O)-N bond with O:

| substituent | molecule | product | reaction enthalpy (eV) |
| --- | --- | --- | --- |
| 4-nitrophenyl | O=C(O)Nc1ccc([N+](=O)[O-])cc1 | Nc1ccc([N+](=O)[O-])cc1 + O=C(O)O | 0.154 |
| bromo | O=C(O)NBr | NBr + O=C(O)O | -0.027 |
| mercapto | O=C(O)NS | NS + O=C(O)O | 0.145 |
| ethynyl | C#CNC(=O)O | C#CN + O=C(O)O | 0.085 |
| 4-methylphenyl | Cc1ccc(NC(=O)O)cc1 | Cc1ccc(N)cc1 + O=C(O)O | 0.241 |